# Conformers (calculated, gas phase, atoms numbered as in the SMILES, hydrogens last, ±0.1 kcal/mol)

## CC(=O)CCC(=O)Cc1ccc(N)cc1

| conformer | shape | ΔE (kcal/mol) |
| --- | --- | --- |
| 1 | C1-C2-C4-C5 -172°; C2-C4-C5-C6 65°; C4-C5-C6-O7 27°; C5-C6-C8-C9 -54°; C6-C8-C9-C10 -71° | 0.00 |
| 2 | C1-C2-C4-C5 172°; C2-C4-C5-C6 -64°; C4-C5-C6-O7 -31°; C5-C6-C8-C9 54°; C6-C8-C9-C10 -105° | 0.01 |
| 3 | C1-C2-C4-C5 152°; C2-C4-C5-C6 -64°; C4-C5-C6-O7 -5°; C5-C6-C8-C9 -59°; C6-C8-C9-C10 -52° | 0.26 |
| 4 | C1-C2-C4-C5 -175°; C2-C4-C5-C6 -177°; C4-C5-C6-O7 10°; C5-C6-C8-C9 77°; C6-C8-C9-C10 71° | 1.24 |
| 5 | C1-C2-C4-C5 -179°; C2-C4-C5-C6 -178°; C4-C5-C6-O7 -6°; C5-C6-C8-C9 -75°; C6-C8-C9-C10 -69° | 1.30 |

## NC(=O)CC(=O)c1ccncc1

| conformer | shape | ΔE (kcal/mol) |
| --- | --- | --- |
| 1 | H13-N1-C2-O3 169°; N1-C2-C4-C5 64°; C2-C4-C5-O6 -89°; C4-C5-C7-C8 -16° | 0.00 |
| 2 | H13-N1-C2-O3 7°; N1-C2-C4-C5 21°; C2-C4-C5-O6 -10°; C4-C5-C7-C8 3°; hydrogen bond N1-H···O6 1.95 Å | 0.55 |

## C=CCCC(=O)O

| conformer | shape | ΔE (kcal/mol) |
| --- | --- | --- |
| 1 | C1-C2-C3-C4 -116°; C2-C3-C4-C5 -68°; C3-C4-C5-O6 -10°; C4-C5-O7-H15 179° | 0.00 |
| 2 | C1-C2-C3-C4 -117°; C2-C3-C4-C5 -179°; C3-C4-C5-O6 2°; C4-C5-O7-H15 180° | 0.20 |
| 3 | C1-C2-C3-C4 -1°; C2-C3-C4-C5 -180°; C3-C4-C5-O6 0°; C4-C5-O7-H15 180° | 0.24 |
| 4 | C1-C2-C3-C4 110°; C2-C3-C4-C5 -71°; C3-C4-C5-O6 -30°; C4-C5-O7-H15 178° | 0.32 |
| 5 | C1-C2-C3-C4 -2°; C2-C3-C4-C5 -70°; C3-C4-C5-O6 -37°; C4-C5-O7-H15 178° | 0.53 |

## NCC(=O)CC(=O)C(=O)O

| conformer | shape | ΔE (kcal/mol) |
| --- | --- | --- |
| 1 | H11-N1-C2-C3 53°; N1-C2-C3-O4 0°; C2-C3-C5-C6 -144°; C3-C5-C6-O7 -120°; C5-C6-C8-O9 3°; hydrogen bond O10-H···O7 2.06 Å | 0.00 |
| 2 | H11-N1-C2-C3 -57°; N1-C2-C3-O4 4°; C2-C3-C5-C6 -147°; C3-C5-C6-O7 -118°; C5-C6-C8-O9 4°; hydrogen bond O10-H···O7 2.06 Å | 0.01 |
| 3 | H11-N1-C2-C3 113°; N1-C2-C3-O4 -162°; C2-C3-C5-C6 -57°; C3-C5-C6-O7 -57°; C5-C6-C8-O9 2°; hydrogen bond O10-H···O7 1.99 Å | 0.23 |
| 4 | H11-N1-C2-C3 -160°; N1-C2-C3-O4 -143°; C2-C3-C5-C6 144°; C3-C5-C6-O7 119°; C5-C6-C8-O9 -3°; hydrogen bond O10-H···O7 2.04 Å | 0.99 |
| 5 | H11-N1-C2-C3 -53°; N1-C2-C3-O4 6°; C2-C3-C5-C6 81°; C3-C5-C6-O7 -4°; C5-C6-C8-O9 2°; hydrogen bond O10-H···O7 2.04 Å | 1.82 |

## CC[C@]1(OC[C@](C)(CBr)c2onnc2Br)CCC[C@@H]([N+](=O)[O-])C1

| conformer | shape | ΔE (kcal/mol) |
| --- | --- | --- |
| 1 | C1-C2-C3-O4 61°; C2-C3-O4-C5 70°; C3-O4-C5-C6 -169°; O4-C5-C6-C7 -60°; C5-C6-C8-Br9 -175°; C2 on C3 axial; O4 on C3 equatorial; N20 on C19 equatorial | 0.00 |
| 2 | C1-C2-C3-O4 67°; C2-C3-O4-C5 -168°; C3-O4-C5-C6 -174°; O4-C5-C6-C7 65°; C5-C6-C8-Br9 -61°; C2 on C3 axial; O4 on C3 equatorial; N20 on C19 equatorial | 0.35 |
| 3 | C1-C2-C3-O4 54°; C2-C3-O4-C5 59°; C3-O4-C5-C6 177°; O4-C5-C6-C7 64°; C5-C6-C8-Br9 -173°; C2 on C3 axial; O4 on C3 equatorial; N20 on C19 equatorial | 0.56 |
| 4 | C1-C2-C3-O4 -58°; C2-C3-O4-C5 -69°; C3-O4-C5-C6 171°; O4-C5-C6-C7 62°; C5-C6-C8-Br9 -172°; C2 on C3 axial; O4 on C3 equatorial; N20 on C19 equatorial | 0.76 |
| 5 | C1-C2-C3-O4 -58°; C2-C3-O4-C5 -53°; C3-O4-C5-C6 -163°; O4-C5-C6-C7 -63°; C5-C6-C8-Br9 61°; C2 on C3 axial; O4 on C3 equatorial; N20 on C19 equatorial | 1.06 |

## FC(F)(F)OC/C=C\Br

| conformer | shape | ΔE (kcal/mol) |
| --- | --- | --- |
| 1 | F1-C2-O5-C6 -178°; C2-O5-C6-C7 -174°; O5-C6-C7-C8 -141° | 0.00 |
| 2 | F1-C2-O5-C6 -178°; C2-O5-C6-C7 91°; O5-C6-C7-C8 -134° | 0.46 |
| 3 | F1-C2-O5-C6 -56°; C2-O5-C6-C7 99°; O5-C6-C7-C8 131° | 0.51 |
| 4 | F1-C2-O5-C6 60°; C2-O5-C6-C7 179°; O5-C6-C7-C8 0° | 4.29 |